# Bond strengths of CC(=O)c1ccc2ccc(C(F)(F)F)nc2c1, computed (gas phase, 298.15 K, from a machine-learned potential, ±0.6 kcal/mol)

| bond | radicals formed | bond dissociation enthalpy (kcal/mol) |
| --- | --- | --- |
| C-C | [CH3] + O=[C]c1ccc2ccc(C(F)(F)F)nc2c1 | 86.0 |
| C-C | C[C]=O + FC(F)(F)c1ccc2cc[c]cc2n1 | 98.0 |
| C-C | CC(=O)c1ccc2cc[c]nc2c1 + F[C](F)F | 102.7 |
| C-F | CC(=O)c1ccc2ccc([C](F)F)nc2c1 + [F] | 117.4 |
| C-H | [CH2]C(=O)c1ccc2ccc(C(F)(F)F)nc2c1 + [H] | 96.6 |
| C-H | CC(=O)c1[c]cc2ccc(C(F)(F)F)nc2c1 + [H] | 113.8 |
| C-H | CC(=O)c1c[c]c2ccc(C(F)(F)F)nc2c1 + [H] | 113.1 |
| C-H | CC(=O)c1ccc2[c]cc(C(F)(F)F)nc2c1 + [H] | 113.3 |
| C-H | CC(=O)c1ccc2c[c]c(C(F)(F)F)nc2c1 + [H] | 114.5 |
| C-H | CC(=O)c1[c]c2nc(C(F)(F)F)ccc2cc1 + [H] | 114.4 |